**Computed bond dissociation enthalpies (isolated molecules, 298.15 K, machine-learned potential, ±0.4 kcal/mol)**

C=CCC(Cl)Cl:

| bond | radicals formed | bond dissociation enthalpy (kcal/mol) |
| --- | --- | --- |
| C-H | [CH]=CCC(Cl)Cl + [H] | 111.3 |
| C-H | C=[C]CC(Cl)Cl + [H] | 109.0 |
| C-C | [CH]=C + [CH2]C(Cl)Cl | 101.3 |
| C-H | C=CC[C](Cl)Cl + [H] | 95.2 |
| C-H | C=C[CH]C(Cl)Cl + [H] | 87.3 |
| C-Cl | C=CC[CH]Cl + [Cl] | 80.1 |
| C-C | [CH2]C=C + Cl[CH]Cl | 73.1 |

CC(=O)C(Cl)Cl:

| bond | radicals formed | bond dissociation enthalpy (kcal/mol) |
| --- | --- | --- |
| C-H | [CH2]C(=O)C(Cl)Cl + [H] | 96.1 |
| C-C | [CH3] + O=[C]C(Cl)Cl | 88.5 |
| C-H | CC(=O)[C](Cl)Cl + [H] | 87.3 |
| C-C | C[C]=O + Cl[CH]Cl | 76.9 |
| C-Cl | CC(=O)[CH]Cl + [Cl] | 69.7 |

CC(=O)NC(Cl)Cl:

| bond | radicals formed | bond dissociation enthalpy (kcal/mol) |
| --- | --- | --- |
| N-H | CC(=O)[N]C(Cl)Cl + [H] | 109.9 |
| C-H | [CH2]C(=O)NC(Cl)Cl + [H] | 98.5 |
| C-H | CC(=O)N[C](Cl)Cl + [H] | 95.7 |
| C-N | C[C]=O + [NH]C(Cl)Cl | 95.3 |
| C-N | CC([NH])=O + Cl[CH]Cl | 92.0 |
| C-C | [CH3] + O=[C]NC(Cl)Cl | 90.4 |
| C-Cl | CC(=O)N[CH]Cl + [Cl] | 75.6 |

CC(=O)OC(Cl)Cl:

| bond | radicals formed | bond dissociation enthalpy (kcal/mol) |
| --- | --- | --- |
| C-H | [CH2]C(=O)OC(Cl)Cl + [H] | 98.6 |
| C-O | C[C]=O + [O]C(Cl)Cl | 98.1 |
| C-H | CC(=O)O[C](Cl)Cl + [H] | 97.7 |
| C-C | [CH3] + O=[C]OC(Cl)Cl | 95.7 |
| C-O | CC([O])=O + Cl[CH]Cl | 83.0 |
| C-Cl | CC(=O)O[CH]Cl + [Cl] | 78.7 |